Computed conformers (gas phase, atoms numbered as in the SMILES, hydrogens last, machine-learned potential, ±0.4 kJ/mol):

c1nncc2c1CCOCC2:

conformer	shape	relative energy (kJ/mol)
1	differs in other angles	0.0
2	differs in other angles	14.1

O=[N+]([O-])c1csc(O)n1:

conformer	shape	relative energy (kJ/mol)
1	O1-N2-C4-C5 0°; S6-C7-O8-H11 180°	0.0
2	O1-N2-C4-C5 179°; S6-C7-O8-H11 -2°	18.4

CCOc1ccc(C(=O)O)c(OCC)c1:

conformer	shape	relative energy (kJ/mol)
1	C1-C2-O3-C4 -180°; C2-O3-C4-C5 1°; C6-C7-C8-O9 0°; C7-C8-O10-H23 0°; C7-C11-O12-C13 -179°	0.0
2	C1-C2-O3-C4 -79°; C2-O3-C4-C5 -3°; C6-C7-C8-O9 1°; C7-C8-O10-H23 0°; C7-C11-O12-C13 -179°	4.5
3	C1-C2-O3-C4 180°; C2-O3-C4-C5 0°; C6-C7-C8-O9 -171°; C7-C8-O10-H23 -179°; C7-C11-O12-C13 179°	10.5
4	C1-C2-O3-C4 180°; C2-O3-C4-C5 -180°; C6-C7-C8-O9 174°; C7-C8-O10-H23 179°; C7-C11-O12-C13 -179°	12.1
5	C1-C2-O3-C4 79°; C2-O3-C4-C5 3°; C6-C7-C8-O9 172°; C7-C8-O10-H23 179°; C7-C11-O12-C13 -179°	15.1

CC(=O)[C@]12CCS[C@H]3CCCOC[C@]31CC2:

conformer	shape	relative energy (kJ/mol)
1	C1-C2-C4-C5 -53°; C2 on C4 axial; C16 on C4 equatorial; C9 on C8 equatorial; C13 on C14 axial; C15 on C14 equatorial	0.0
2	C1-C2-C4-C5 -29°	1.1
3	C1-C2-C4-C5 -53°; C2 on C4 axial; C16 on C4 equatorial; C9 on C8 equatorial; C13 on C14 axial; C15 on C14 equatorial	2.8
4	C1-C2-C4-C5 -31°	4.2